**Geometry, calculated (gas phase, Å, at the energy minimum)**

30
C9H17NO3
C -2.6887 0.4023 -0.4912
H -2.2560 0.8876 -2.4869
H 0.4757 -1.5976 0.4530
C 1.5674 0.6089 1.6761
H 1.9234 -2.0856 1.3349
H 0.4773 0.6113 1.7212
C -4.5380 0.0482 0.8843
O -2.2596 1.1882 0.3232
H -3.9252 -0.2101 1.7433
H 3.9887 -0.6193 1.3178
H -4.7816 1.1062 0.9221
H 3.9879 0.8992 0.4191
H 3.9875 -0.6415 -0.4475
H -2.4817 -0.8362 -2.2236
H -0.3737 1.2451 -0.3292
C 2.0741 -0.1273 0.4382
O -0.0172 -0.9431 -2.5491
H 1.9771 0.0798 -1.7127
H 1.9092 -2.1068 -0.4359
O -3.8383 -0.2564 -0.3308
C 1.6050 0.5974 -0.8298
H 1.9133 1.6446 1.6839
N 0.1658 0.6769 -0.9644
H 1.9338 0.1259 2.5827
C 1.5655 -1.5653 0.4453
C -0.5241 -0.1304 -1.7948
C 3.5999 -0.1208 0.4293
C -2.0397 0.0614 -1.8055
H -5.4373 -0.5547 0.8569
H 2.0095 1.6121 -0.8298
SMILES: COC(=O)CC(=O)NCC(C)(C)C

22
C6H10N2O4
N 0.3959 0.2723 -0.9295
O -0.5162 1.0868 -4.0929
H -0.9957 1.7045 3.9479
H 0.7762 1.7032 3.9033
C -0.1571 0.1924 -3.3507
C -0.1794 0.2743 1.9125
H -0.0804 0.6806 5.0915
H 1.7208 -0.2921 -2.4212
O 0.5238 -1.9851 -0.9194
H 0.1527 1.0849 -0.3821
O -0.1284 -0.0325 3.2082
O -0.1892 1.4118 1.5017
H 0.2259 -1.7973 1.5819
H -1.3227 -1.2381 1.0046
C 0.9069 0.4188 -2.2788
N -0.6354 -1.0707 -3.3978
C -0.1059 1.0985 4.0928
H 1.2769 1.4308 -2.4019
H -0.3093 -1.7603 -2.7379
C 0.2681 -0.9291 -0.3494
H -1.3627 -1.2805 -4.0559
C -0.2648 -0.9730 1.0729
SMILES: COC(=O)CC(=O)NCC(N)=O

25
C8H13NO3
C 0.0166 0.6867 2.4634
H 2.4687 -1.4543 -4.5628
H 2.9173 -1.5231 -2.8350
H 0.9687 0.1914 2.6040
H -1.4225 1.7814 3.7451
H -1.2191 -1.0667 2.4277
N -0.7715 -0.5461 0.4768
H -0.7823 0.5506 -2.6138
H 0.2993 1.8624 4.3300
H -0.6994 2.5164 1.4590
C 0.4220 -1.1386 -2.1118
H -0.1239 -1.2940 0.2797
O 0.9810 -0.9370 -3.3076
H 1.0276 2.6194 2.0429
C 0.0601 2.1501 2.1334
O -1.9224 1.1667 -0.4698
H -1.9975 0.4001 1.8268
O 0.8702 -1.9144 -1.2991
C -0.3731 1.6987 3.5022
C 2.1443 -1.7351 -3.5683
H 1.8913 -2.7908 -3.5276
C -0.8278 -0.3141 -1.9596
C -1.2078 0.1818 -0.5682
C -1.0627 -0.1585 1.8450
H -1.6566 -0.9331 -2.3123
SMILES: COC(=O)CC(=O)NCC1CC1

23
C6H12N2O3
H -1.3283 2.5326 -0.0329
H -1.6737 1.4544 -1.3977
H 1.5588 -3.0297 0.5307
O -1.7269 0.7348 1.6734
N -1.4990 -0.7744 -0.0111
O 0.9230 2.7099 -0.8779
H 2.4322 2.3025 -2.2469
N 0.7253 -2.5459 0.2290
H 0.1851 -1.5180 2.0378
H -2.2141 -1.7059 1.6841
H -1.9609 -2.7662 0.2818
H 2.6067 3.7591 -1.2262
C -0.1651 -2.3074 1.3649
H 1.0299 -1.6650 -0.1686
H -0.2423 -3.2270 1.9453
C -1.4686 0.4751 0.5122
H 2.8888 2.1335 -0.5427
C -1.0984 1.5714 -0.4779
C 2.3086 2.7182 -1.2508
H -1.0451 -0.8979 -0.9015
O 0.9532 0.4832 -1.1255
C -1.5489 -1.9389 0.8564
C 0.3599 1.5015 -0.8559
SMILES: COC(=O)CC(=O)NCCN

18
C5H8FNO3
N -0.9784 -0.8051 -1.2553
C -0.7581 0.9770 0.4133
H 2.9552 0.0742 1.6919
H 2.8857 1.5191 2.7405
O 1.4195 0.3061 -0.3926
C 2.6514 1.1144 1.7638
H -0.9252 1.8765 -0.1840
O 1.2248 1.2212 1.6400
H 0.0095 -0.6495 -1.3936
F -1.3266 -3.0900 -1.2084
H -2.6933 -1.7631 -1.8297
C -1.5759 -0.1368 -0.2273
H 3.1380 1.6867 0.9792
C 0.7326 0.7771 0.4848
H -1.2614 -2.0181 -2.8910
C -1.6188 -1.9058 -1.8716
H -1.1658 1.1580 1.4016
O -2.7133 -0.3418 0.1383
SMILES: COC(=O)CC(=O)NCF

25
C7H12N2O4
C 2.5625 0.9386 1.1115
C -0.7316 2.3696 0.3107
H 1.1465 -1.1867 -2.2547
C -1.8803 -1.1751 0.7091
C 0.0501 -1.8531 -0.5767
C 0.6301 -2.0945 -1.9434
H 2.9178 0.7960 2.1252
H -0.8378 2.7994 1.3046
H -1.6280 -1.8414 1.5270
H -2.9561 -1.1366 0.5789
N -1.3900 0.1441 1.0450
C -1.6412 1.1559 0.1675
H 1.3609 -2.8955 -1.8785
H -0.1260 -2.3444 -2.6835
C 0.6964 1.9288 0.0921
N -1.3009 -1.6857 -0.5157
H -0.5082 0.1748 1.5338
H -1.0127 3.0842 -0.4538
H -1.7877 -1.4744 -1.3698
O -2.5041 1.0860 -0.6867
H 2.4757 -0.0160 0.5999
O 1.2563 1.5283 1.2459
O 0.7450 -1.7907 0.4272
H 3.2168 1.6073 0.5607
O 1.2466 1.8810 -0.9761
SMILES: COC(=O)CC(=O)NCNC(C)=O